Geometry and vibrations of c1ccc(Cc2cocn2)cc1, C10H9NO, computed (isolated molecules, Å, at the energy minimum)

Frequencies (harmonic, cm-1): 27, 47, 70, 222, 240, 311, 334, 410, 481, 597, 625, 629, 665, 694, 713, 776, 785, 837, 860, 861, 929, 932, 949, 988, 995, 1006, 1020, 1050, 1089, 1100, 1148, 1172, 1199, 1202, 1219, 1241, 1250, 1331, 1335, 1361, 1384, 1487, 1489, 1534, 1559, 1633, 1639, 1656, 3044, 3086, 3171, 3174, 3188, 3196, 3208, 3283, 3304
Zero-point energy: 441 kJ/mol
Entropy at 298.15 K (vibrations below 60 cm^-1 counted as 60): 407.1 J/(mol K)
Rotational constants (GHz): 2.596, 0.509, 0.491

21
c1ccc(Cc2cocn2)cc1 C10H9NO
H -1.0297 -1.7608 3.6697
H -0.6035 2.1058 -0.7141
H 0.2186 -1.5711 -1.3214
C 0.8171 0.2306 1.6411
C -1.7414 -0.8190 1.8753
C 0.2097 1.4083 -0.5036
H 1.2461 0.3043 -4.8053
C 0.9760 0.2562 -3.7659
C -0.7803 -1.1215 2.8350
C 0.4375 -0.7224 -1.9400
C 0.4999 -0.5938 2.7161
C -1.4209 0.0078 0.8053
H -2.1717 0.2452 0.0622
H 1.2507 -0.8204 3.4599
H -2.7404 -1.2224 1.9634
N 0.8316 1.2322 -2.9377
C -0.1386 0.5421 0.6766
C 0.4794 0.6128 -1.7376
O 0.7563 -0.9692 -3.2497
H 1.8150 0.6403 1.5515
H 1.0886 2.0148 -0.2807